Conformers (computed, gas phase, atoms numbered as in the SMILES, hydrogens last, ±0.1 kcal/mol):

CS(=O)(=O)CC(=S)C=O:

| conformer | shape | ΔE (kcal/mol) |
| --- | --- | --- |
| 1 | C1-S2-C5-C6 77°; S2-C5-C6-S7 -94°; C5-C6-C8-O9 17° | 0.00 |
| 2 | C1-S2-C5-C6 -106°; S2-C5-C6-S7 -106°; C5-C6-C8-O9 8° | 0.19 |
| 3 | C1-S2-C5-C6 166°; S2-C5-C6-S7 89°; C5-C6-C8-O9 -16° | 1.03 |
| 4 | C1-S2-C5-C6 -70°; S2-C5-C6-S7 104°; C5-C6-C8-O9 173° | 3.99 |

CS(=O)(=O)CC(=S)c1ccc(C(F)(F)F)cc1:

| conformer | shape | ΔE (kcal/mol) |
| --- | --- | --- |
| 1 | C1-S2-C5-C6 66°; S2-C5-C6-S7 -89°; C5-C6-C8-C9 160°; C10-C11-C12-F13 -36° | 0.00 |
| 2 | C1-S2-C5-C6 70°; S2-C5-C6-S7 -88°; C5-C6-C8-C9 -20°; C10-C11-C12-F13 137° | 0.00 |
| 3 | C1-S2-C5-C6 69°; S2-C5-C6-S7 -88°; C5-C6-C8-C9 -21°; C10-C11-C12-F13 81° | 0.01 |
| 4 | C1-S2-C5-C6 71°; S2-C5-C6-S7 -88°; C5-C6-C8-C9 160°; C10-C11-C12-F13 -20° | 0.05 |

CS(=O)(=O)CC(=S)c1ccc(Cl)cc1:

| conformer | shape | ΔE (kcal/mol) |
| --- | --- | --- |
| 1 | C1-S2-C5-C6 -67°; S2-C5-C6-S7 90°; C5-C6-C8-C9 -163° | 0.00 |
| 2 | C1-S2-C5-C6 -69°; S2-C5-C6-S7 -94°; C5-C6-C8-C9 -146° | 2.80 |

CS(=O)(=O)CC(F)=S:

| conformer | shape | ΔE (kcal/mol) |
| --- | --- | --- |
| 1 | C1-S2-C5-C6 72°; S2-C5-C6-F7 86° | 0.00 |
| 2 | C1-S2-C5-C6 -72°; S2-C5-C6-F7 73° | 0.21 |
| 3 | C1-S2-C5-C6 169°; S2-C5-C6-F7 72° | 2.35 |

CS(=O)(=O)CC([SiH3])=S:

| conformer | shape | ΔE (kcal/mol) |
| --- | --- | --- |
| 1 | C1-S2-C5-C6 -72°; S2-C5-C6-Si7 -68° | 0.00 |
| 2 | C1-S2-C5-C6 -173°; S2-C5-C6-Si7 67° | 2.12 |
| 3 | C1-S2-C5-C6 -121°; S2-C5-C6-Si7 60° | 3.61 |
| 4 | C1-S2-C5-C6 -64°; S2-C5-C6-Si7 87° | 3.83 |

C[S@@](=O)C(=S)CBr:

| conformer | shape | ΔE (kcal/mol) |
| --- | --- | --- |
| 1 | C1-S2-C4-S5 74°; S2-C4-C6-Br7 86° | 0.00 |
| 2 | C1-S2-C4-S5 56°; S2-C4-C6-Br7 -76° | 0.56 |
| 3 | C1-S2-C4-S5 -102°; S2-C4-C6-Br7 81° | 3.46 |